# Computed bonds broken and formed (isolated molecules, 298.15 K, bond dissociation enthalpies in kJ/mol, from a machine-learned potential, ±1.8 kJ/mol)

CBC(F)F + hydrogen peroxide (OO) → CBO + OC(F)F: ΔH -479.8 kJ/mol
  broken: B-C in CBC(F)F 413.3, O-O in hydrogen peroxide (OO) 209.5
  formed: B-O in CBO 634.5, C-O in OC(F)F 468.1